Proton affinities of NC[SiH2]c1ccncc1 (calculated, isolated molecules, 298.15 K, ±0.5 kcal/mol)

| ion formed | atom | proton affinity (kcal/mol) |
| --- | --- | --- |
| NC[SiH2]c1cc[nH+]cc1 | N | 228.8 |
| [NH3+]C[SiH2]c1ccncc1 | N | 218.1 |